## Bond strengths (computed, gas phase, 298.15 K, from a machine-learned potential, ±0.02 eV)

### C#CC=C(C)C(=O)O

bond	radicals formed	bond dissociation enthalpy (eV)
C-C	[C]#C + [CH]=C(C)C(=O)O	6.057
C-H	[C]#CC=C(C)C(=O)O + hydrogen atom, [H]	5.707
O-H	C#CC=C(C)C([O])=O + hydrogen atom, [H]	4.748
C-O	C#CC=C(C)[C]=O + hydroxyl radical, [OH]	4.697
C-C	C#CC=[C]C(=O)O + methyl radical, [CH3]	4.627
C-C	C#CC=[C]C + O=[C]O	4.500
C-H	C#C[C]=C(C)C(=O)O + hydrogen atom, [H]	4.478
C-H	C#CC=C([CH2])C(=O)O + hydrogen atom, [H]	3.718

### C#CCC(C)=CC1CO1

bond	radicals formed	bond dissociation enthalpy (eV)
C-H	[C]#CCC(C)=CC1CO1 + hydrogen atom, [H]	5.787
C-C	[C]#C + [CH2]C(C)=CC1CO1	4.767
C-H	C#CCC(C)=[C]C1CO1 + hydrogen atom, [H]	4.739
C-C	[CH]=C(C)CC#C + [CH]1CO1	4.681
C-H	C#CCC(C)=CC1[CH]O1 + hydrogen atom, [H]	4.468
C-C	C#CC[C]=CC1CO1 + methyl radical, [CH3]	4.352
C-H	C#CCC(C)=C[C]1CO1 + hydrogen atom, [H]	4.022
C-H	C#CCC([CH2])=CC1CO1 + hydrogen atom, [H]	3.825
C-C	C#C[CH2] + C[C]=CC1CO1	3.761
C-H	C#C[CH]C(C)=CC1CO1 + hydrogen atom, [H]	3.421

### C#CCC(C)=CCN

bond	radicals formed	bond dissociation enthalpy (eV)
C-H	[C]#CCC(C)=CCN + hydrogen atom, [H]	5.780
C-C	[C]#C + [CH2]C(C)=CCN	4.803
C-H	C#CCC(C)=[C]CN + hydrogen atom, [H]	4.711
N-H	C#CCC(C)=CC[NH] + hydrogen atom, [H]	4.357
C-C	C#CC[C]=CCN + methyl radical, [CH3]	4.315
C-C	[CH]=C(C)CC#C + [CH2]N	4.038
C-H	C#CCC([CH2])=CCN + hydrogen atom, [H]	3.833
C-C	C#C[CH2] + C[C]=CCN	3.741
C-H	C#C[CH]C(C)=CCN + hydrogen atom, [H]	3.439
C-H	C#CCC(C)=C[CH]N + hydrogen atom, [H]	3.402
C-N	C#CCC(C)=C[CH2] + amino radical, [NH2]	3.034

### C=C(C)Br

bond	radicals formed	bond dissociation enthalpy (eV)
C-H	[CH]=C(C)Br + hydrogen atom, [H]	4.776
C-C	C=[C]Br + methyl radical, [CH3]	4.381
C-H	[CH2]C(=C)Br + hydrogen atom, [H]	3.873
C-Br	C=[C]C + bromine atom, [Br]	3.427

### C=C(C)C#CC

bond	radicals formed	bond dissociation enthalpy (eV)
C-C	C=[C]C + [C]#CC	5.846
C-C	[C]#CC(=C)C + methyl radical, [CH3]	5.349
C-H	[CH]=C(C)C#CC + hydrogen atom, [H]	4.898
C-C	C=[C]C#CC + methyl radical, [CH3]	3.975
C-H	[CH2]C(=C)C#CC + hydrogen atom, [H]	3.868
C-H	[CH2]C#CC(=C)C + hydrogen atom, [H]	3.814

### C=C(C)C(C)(C)C

bond	radicals formed	bond dissociation enthalpy (eV)
C-H	[CH]=C(C)C(C)(C)C + hydrogen atom, [H]	4.825
C-H	[CH2]C(C)(C)C(=C)C + hydrogen atom, [H]	4.420
C-C	C=[C]C(C)(C)C + methyl radical, [CH3]	4.212
C-C	C=[C]C + tert-butyl radical, C[C](C)C	4.051
C-H	[CH2]C(=C)C(C)(C)C + hydrogen atom, [H]	3.840
C-C	C=C(C)[C](C)C + methyl radical, [CH3]	3.207